Relaxed molecules: calculated positions (Å); atoms in the order of the SMILES, hydrogens last

**COC/C(O)=C\CC(C)=O**

atom x y z
C1 1.457 -1.816 -1.195
O2 2.414 -0.836 -0.822
C3 1.792 0.383 -0.451
C4 1.157 0.248 0.908
O5 1.903 -0.478 1.785
C6 0.002 0.795 1.297
C7 -0.895 1.588 0.378
C8 -1.715 0.628 -0.464
C9 -2.877 -0.045 0.219
O10 -1.421 0.393 -1.617
H11 0.804 -2.071 -0.355
H12 2.011 -2.697 -1.502
H13 0.840 -1.457 -2.020
H14 1.060 0.688 -1.199
H15 2.594 1.121 -0.403
H16 2.576 -0.930 1.260
H17 -0.316 0.628 2.318
H18 -0.335 2.233 -0.293
H19 -1.559 2.213 0.975
H20 -3.653 0.698 0.413
H21 -2.564 -0.449 1.182
H22 -3.276 -0.834 -0.410

Bonds of each atom but hydrogen, with their lengths:
C1: O2 1.420, H11 1.094, H12 1.085, H13 1.091
O2: C1 1.420, C3 1.418
C3: O2 1.418, C4 1.506, H14 1.090, H15 1.091
C4: C3 1.506, O5 1.361, C6 1.336
O5: C4 1.361, H16 0.966
C6: C4 1.336, C7 1.509, H17 1.082
C7: C6 1.509, C8 1.518, H18 1.086, H19 1.090
C8: C7 1.518, C9 1.507, O10 1.213
C9: C8 1.507, H20 1.092, H21 1.090, H22 1.085
O10: C8 1.213

Angles: C1–O2–C3 112°, O2–C3–C4 110°, C3–C4–O5 113°, C3–C4–C6 126°, O5–C4–C6 120°, C4–C6–C7 123°, C6–C7–C8 109°, C7–C8–C9 117°, C7–C8–O10 121°, C9–C8–O10 122°

C4=C6 E: O5 and C7 on opposite sides

**C=C[C@@H](O/C=C\[N+](=O)[O-])C(F)(F)F**

atom x y z
C1 -0.713 2.105 1.324
C2 0.138 2.145 0.304
C3 0.587 0.925 -0.439
O4 -0.018 -0.220 0.128
C5 0.660 -1.368 0.041
C6 0.247 -2.543 0.527
N7 -0.996 -2.756 1.219
O8 -1.271 -3.925 1.471
O9 -1.687 -1.792 1.515
C10 0.204 1.005 -1.916
F11 -1.104 1.102 -2.093
F12 0.787 2.068 -2.477
F13 0.628 -0.082 -2.571
H14 -1.132 1.173 1.671
H15 -1.003 3.017 1.823
H16 0.549 3.080 -0.052
H17 1.678 0.838 -0.411
H18 1.615 -1.339 -0.469
H19 0.832 -3.436 0.407

Bonds of each atom but hydrogen, with their lengths:
C1: C2 1.329, H14 1.079, H15 1.079
C2: C1 1.329, C3 1.497, H16 1.082
C3: C2 1.497, O4 1.414, C10 1.528, H17 1.095
O4: C3 1.414, C5 1.336
C5: O4 1.336, C6 1.337, H18 1.083
C6: C5 1.337, N7 1.438, H19 1.074
N7: C6 1.438, O8 1.227, O9 1.222
O8: N7 1.227
O9: N7 1.222
C10: C3 1.528, F11 1.323, F12 1.336, F13 1.338
F11: C10 1.323
F12: C10 1.336
F13: C10 1.338

Angles: C1–C2–C3 123°, C2–C3–O4 109°, C2–C3–C10 111°, O4–C3–C10 109°, C3–O4–C5 117°, O4–C5–C6 125°, C5–C6–N7 125°, C6–N7–O8 116°, C6–N7–O9 119°, O8–N7–O9 125°, C3–C10–F11 112°, C3–C10–F12 110°, C3–C10–F13 111°, F11–C10–F12 108°, F11–C10–F13 108°, F12–C10–F13 108°

C3 [C@@H]: H17, O4, C10 clockwise seen from C2
C5=C6 Z: O4 and N7 on the same side

**C(/C=C\C1CCC1)=C/C=C/c1ccncc1**

atom x y z
C1 -0.420 -1.080 0.503
C2 -1.258 0.084 0.301
C3 -2.583 0.145 0.534
C4 -3.473 -0.934 1.027
C5 -4.427 -0.613 2.209
C6 -5.511 -1.464 1.516
C7 -4.740 -1.269 0.193
C8 0.905 -1.157 0.238
C9 1.728 -0.098 -0.297
C10 3.045 -0.253 -0.531
C11 3.950 0.766 -1.059
C12 3.548 2.062 -1.400
C13 4.487 2.958 -1.886
N14 5.783 2.672 -2.058
C15 6.162 1.434 -1.735
C16 5.299 0.464 -1.241
H17 -0.895 -1.968 0.900
H18 -0.781 0.981 -0.072
H19 -3.082 1.089 0.333
H20 -2.928 -1.851 1.240
H21 -4.102 -0.893 3.208
H22 -4.693 0.444 2.203
H23 -5.472 -2.501 1.847
H24 -6.539 -1.115 1.563
H25 -5.087 -0.382 -0.337
H26 -4.677 -2.100 -0.505
H27 1.408 -2.095 0.441
H28 1.258 0.852 -0.513
H29 3.499 -1.213 -0.308
H30 2.521 2.379 -1.292
H31 4.185 3.964 -2.152
H32 7.211 1.206 -1.876
H33 5.676 -0.520 -0.997

Bonds of each atom but hydrogen, with their lengths:
C1: C2 1.448, C8 1.353, H17 1.082
C2: C1 1.448, C3 1.347, H18 1.082
C3: C2 1.347, C4 1.483, H19 1.087
C4: C3 1.483, C5 1.553, C7 1.553, H20 1.088
C5: C4 1.553, C6 1.543, H21 1.087, H22 1.090
C6: C5 1.543, C7 1.544, H23 1.089, H24 1.087
C7: C4 1.553, C6 1.544, H25 1.090, H26 1.087
C8: C1 1.353, C9 1.444, H27 1.084
C9: C8 1.444, C10 1.347, H28 1.082
C10: C9 1.347, C11 1.462, H29 1.085
C11: C10 1.462, C12 1.399, C16 1.394
C12: C11 1.399, C13 1.386, H30 1.080
C13: C12 1.386, N14 1.338, H31 1.084
N14: C13 1.338, C15 1.334
C15: N14 1.334, C16 1.389, H32 1.083
C16: C11 1.394, C15 1.389, H33 1.082

Angles: C2–C1–C8 126°, C1–C2–C3 126°, C2–C3–C4 128°, C3–C4–C5 118°, C3–C4–C7 118°, C5–C4–C7 87°, C4–C5–C6 89°, C5–C6–C7 88°, C4–C7–C6 89°, C1–C8–C9 126°, C8–C9–C10 123°, C9–C10–C11 126°, C10–C11–C12 124°, C10–C11–C16 120°, C12–C11–C16 117°, C11–C12–C13 119°, C12–C13–N14 124°, C13–N14–C15 116°, N14–C15–C16 124°, C11–C16–C15 120°

C2=C3 Z: C1 and C4 on the same side
C1=C8 Z: C2 and C9 on the same side
C9=C10 E: C8 and C11 on opposite sides